Bonds broken and formed, calculated (gas phase, 298.15 K, bond dissociation enthalpies in kcal/mol, ±0.6 kcal/mol)

CC(=O)Oc1ccnc(N(C)C)n1 + ClCl -> CC(=O)Oc1ccnc(N(C)CCl)n1 + Cl
Broken: C-H in CC(=O)Oc1ccnc(N(C)C)n1 91.6, Cl-Cl in ClCl 57.8
Formed: C-Cl in CC(=O)Oc1ccnc(N(C)CCl)n1 78.2, H-Cl in Cl 103.0
ΔH = 149.4 - 181.2 = -31.8 kcal/mol

COP(=O)(O)OCc1ccc(Cl)cc1 + O -> OCc1ccc(Cl)cc1 + COP(=O)(O)O
Broken: C-O in COP(=O)(O)OCc1ccc(Cl)cc1 80.0, O-H in O 118.6
Formed: C-O in OCc1ccc(Cl)cc1 80.4, O-H in COP(=O)(O)O 114.3
ΔH = 198.6 - 194.7 = 3.9 kcal/mol